Conformers, computed (gas phase, atoms numbered as in the SMILES, hydrogens last, from a machine-learned potential, ±0.4 kJ/mol)

C#C/C=C/O[C@@H](C=C)B(O)O:

conformer  shape                                                                                       energy above the lowest (kJ/mol)
1          C3-C4-O5-C6 -178°; C4-O5-C6-C7 74°; O5-C6-C7-C8 6°; O5-C6-B9-O10 178°; C6-B9-O10-H19 179°   0.0
2          C3-C4-O5-C6 0°; C4-O5-C6-C7 73°; O5-C6-C7-C8 -144°; O5-C6-B9-O10 176°; C6-B9-O10-H19 -180°  2.2
3          C3-C4-O5-C6 178°; C4-O5-C6-C7 67°; O5-C6-C7-C8 -128°; O5-C6-B9-O10 -3°; C6-B9-O10-H19 1°    4.5
4          C3-C4-O5-C6 0°; C4-O5-C6-C7 170°; O5-C6-C7-C8 -136°; O5-C6-B9-O10 -28°; C6-B9-O10-H19 6°    6.7

FC(F)COCOCc1ccc(C(F)(F)F)cc1:

conformer  shape                                                                                     energy above the lowest (kJ/mol)
1          F1-C2-C4-O5 67°; C2-C4-O5-C6 164°; C4-O5-C6-O7 -70°; O5-C6-O7-C8 -65°; C6-O7-C8-C9 87°    0.0
2          F1-C2-C4-O5 -176°; C2-C4-O5-C6 165°; C4-O5-C6-O7 -69°; O5-C6-O7-C8 -66°; C6-O7-C8-C9 86°  0.0
3          F1-C2-C4-O5 -174°; C2-C4-O5-C6 -169°; C4-O5-C6-O7 63°; O5-C6-O7-C8 62°; C6-O7-C8-C9 66°   0.6
4          F1-C2-C4-O5 174°; C2-C4-O5-C6 84°; C4-O5-C6-O7 -68°; O5-C6-O7-C8 -68°; C6-O7-C8-C9 170°   0.7
5          F1-C2-C4-O5 -67°; C2-C4-O5-C6 -166°; C4-O5-C6-O7 -65°; O5-C6-O7-C8 -64°; C6-O7-C8-C9 96°  3.4